## Reaction enthalpies from bond strengths (computed, isolated molecules, 298.15 K, bond dissociation enthalpies in kJ/mol, machine-learned potential, ±2 kJ/mol)

NC(=O)c1nnc[nH]1 + chlorine, ClCl → NC(=O)c1nnc(Cl)[nH]1 + hydrogen chloride, Cl
Broken: C-H in NC(=O)c1nnc[nH]1 500, Cl-Cl in chlorine, ClCl 242
Formed: C-Cl in NC(=O)c1nnc(Cl)[nH]1 417, H-Cl in hydrogen chloride, Cl 431
ΔH = 742 - 848 = -106 kJ/mol

COc1cscc1CO + hydrogen sulfide, S → OCS + COc1ccsc1
Broken: C-C in COc1cscc1CO 437, S-H in hydrogen sulfide, S 380
Formed: C-S in OCS 305, C-H in COc1ccsc1 488
ΔH = 817 - 793 = 24 kJ/mol